## Dissociation curves of N/C=C/[C@@H]1CO1 and acetylene, C#C, O···C, computed (isolated molecules, molecules kept rigid in the shapes that they have in contact, zero with the same shapes far apart, ±0.4 kJ/mol)

distance (Å)	interaction energy (kJ/mol)
2.73	-5.1
2.93	-14.8
3.13	-16.9
3.33	-15.7
3.53	-13.5
3.83	-10.0
4.13	-7.2
4.63	-4.2
5.13	-2.5
6.13	-1.1
7.13	-0.6
9.13	-0.2